**Calculated geometry (gas phase, Å, at the energy minimum)**

C=C/C=C(\N)C(=O)c1ccc(C)cc1, C12H13NO:

27
C12H13NO
C 0.391 0.368 -3.593
C -0.786 0.543 -4.214
H 1.272 0.190 -4.198
C -0.520 0.517 2.892
H -0.629 1.098 3.798
C -2.533 -0.829 3.587
C 1.736 0.298 -1.515
H -3.368 -1.311 3.083
H -2.899 0.072 4.076
O 2.903 0.688 0.472
C 0.663 0.069 0.836
H -1.955 -2.050 1.227
C 0.544 0.377 -2.156
C -0.239 -0.958 0.558
H -0.124 -1.548 -0.340
H 1.238 1.573 2.243
C -1.269 -1.243 1.447
H 3.044 0.621 -3.040
H -2.177 -1.506 4.365
C 0.522 0.794 2.021
H -0.349 0.476 -1.558
H 3.717 0.468 -1.507
H -0.862 0.516 -5.291
H -1.693 0.716 -3.652
N 2.970 0.199 -2.131
C 1.835 0.370 -0.030
C -1.430 -0.508 2.620

Rotational constants (GHz): 1.149, 0.391, 0.310

C=C/C=C(/NC(C)=O)C(=O)C#N, C8H8N2O2:

20
C8H8N2O2
C 0.501 0.533 0.826
O -1.443 1.683 -0.941
O 0.400 -2.780 -0.634
H 1.973 -0.232 2.281
C 1.555 1.790 2.593
C 0.198 -0.534 0.035
N -0.712 -0.478 -1.026
C -2.299 0.279 -2.678
N 2.502 -2.620 1.935
C 1.726 -2.250 1.161
H -3.143 0.960 -2.696
H 1.006 2.671 2.289
C -1.462 0.585 -1.461
C 1.407 0.622 1.947
C 0.742 -1.897 0.132
H -0.808 -1.355 -1.515
H 2.226 1.880 3.434
H -2.652 -0.750 -2.688
H -1.698 0.447 -3.571
H -0.021 1.446 0.575

Rotational constants (GHz): 1.263, 0.664, 0.436

C=C/C=C(/NC(C)=O)C(=O)CC#N, C9H10N2O2:

23
C9H10N2O2
H -1.305 -3.370 2.581
O 0.015 0.680 -2.423
H -2.793 1.942 -1.425
C -0.461 -1.451 0.927
N 0.815 2.936 0.992
C 1.422 -0.335 -0.256
C 1.360 2.112 0.392
H 3.068 0.976 -0.026
C 0.334 -2.446 1.616
H -1.637 0.816 0.243
O 2.147 -1.290 -0.403
H 2.042 1.333 -1.421
C -0.022 -0.487 0.091
H 1.401 -2.455 1.454
C -1.839 2.120 -1.917
C 2.038 1.064 -0.365
H 0.358 -4.097 2.933
N -0.922 0.485 -0.381
H -1.526 -1.467 1.138
H -1.434 3.064 -1.553
C -0.235 -3.352 2.424
C -0.841 1.032 -1.631
H -1.983 2.189 -2.990

Rotational constants (GHz): 1.128, 0.555, 0.496